## Conformers (computed, isolated molecules, atoms numbered as in the SMILES, hydrogens last, machine-learned potential, ±0.004 eV)

### C=CO[C@@H](C=C)/C=C/C(C)C

{"conformer": "1", "shape": "C1-C2-O3-C4 1°; C2-O3-C4-C5 163°; O3-C4-C5-C6 3°; O3-C4-C7-C8 131°; C7-C8-C9-C10 118°", "delta_e_ev": 0.000}
{"conformer": "2", "shape": "C1-C2-O3-C4 1°; C2-O3-C4-C5 161°; O3-C4-C5-C6 139°; O3-C4-C7-C8 132°; C7-C8-C9-C10 -119°", "delta_e_ev": 0.008}
{"conformer": "3", "shape": "C1-C2-O3-C4 0°; C2-O3-C4-C5 162°; O3-C4-C5-C6 3°; O3-C4-C7-C8 130°; C7-C8-C9-C10 -3°", "delta_e_ev": 0.010}
{"conformer": "4", "shape": "C1-C2-O3-C4 -7°; C2-O3-C4-C5 82°; O3-C4-C5-C6 8°; O3-C4-C7-C8 125°; C7-C8-C9-C10 120°", "delta_e_ev": 0.015}
{"conformer": "5", "shape": "C1-C2-O3-C4 1°; C2-O3-C4-C5 160°; O3-C4-C5-C6 139°; O3-C4-C7-C8 130°; C7-C8-C9-C10 -4°", "delta_e_ev": 0.018}

### C=CO[C@@H](C=C)/C=C\C(C)C

{"conformer": "1", "shape": "C1-C2-O3-C4 1°; C2-O3-C4-C5 160°; O3-C4-C5-C6 139°; O3-C4-C7-C8 140°; C7-C8-C9-C10 113°", "delta_e_ev": 0.000}
{"conformer": "2", "shape": "C1-C2-O3-C4 1°; C2-O3-C4-C5 163°; O3-C4-C5-C6 2°; O3-C4-C7-C8 137°; C7-C8-C9-C10 -128°", "delta_e_ev": 0.003}
{"conformer": "3", "shape": "C1-C2-O3-C4 -8°; C2-O3-C4-C5 82°; O3-C4-C5-C6 7°; O3-C4-C7-C8 134°; C7-C8-C9-C10 -115°", "delta_e_ev": 0.035}
{"conformer": "4", "shape": "C1-C2-O3-C4 -174°; C2-O3-C4-C5 170°; O3-C4-C5-C6 4°; O3-C4-C7-C8 126°; C7-C8-C9-C10 116°", "delta_e_ev": 0.061}
{"conformer": "5", "shape": "C1-C2-O3-C4 -176°; C2-O3-C4-C5 168°; O3-C4-C5-C6 141°; O3-C4-C7-C8 129°; C7-C8-C9-C10 -120°", "delta_e_ev": 0.062}